Enthalpies of homolysis, computed (isolated molecules, 298.15 K, machine-learned potential, ±0.6 kcal/mol)

**COC(=O)c1nc(Cl)cc(CN)n1**

| bond | radicals formed | enthalpy of homolysis (kcal/mol) |
| --- | --- | --- |
| C-H | COC(=O)c1nc(Cl)[c]c(CN)n1 + hydrogen atom ([H]) | 115.9 |
| N-H | COC(=O)c1nc(Cl)cc(C[NH])n1 + hydrogen atom ([H]) | 99.8 |
| C-H | [CH2]OC(=O)c1nc(Cl)cc(CN)n1 + hydrogen atom ([H]) | 99.2 |
| C-O | methoxy radical (C[O]) + NCc1cc(Cl)nc([C]=O)n1 | 98.9 |
| C-C | CO[C]=O + NCc1cc(Cl)n[c]n1 | 97.8 |
| C-C | COC(=O)c1n[c]cc(Cl)n1 + [CH2]N | 94.3 |
| C-Cl | COC(=O)c1n[c]cc(CN)n1 + chlorine atom ([Cl]) | 92.4 |
| C-O | methyl radical ([CH3]) + NCc1cc(Cl)nc(C([O])=O)n1 | 86.6 |
| C-N | [CH2]c1cc(Cl)nc(C(=O)OC)n1 + amino radical ([NH2]) | 76.7 |
| C-H | COC(=O)c1nc(Cl)cc([CH]N)n1 + hydrogen atom ([H]) | 74.2 |

**COC(=O)c1nc(S)cc(Br)n1**

| bond | radicals formed | enthalpy of homolysis (kcal/mol) |
| --- | --- | --- |
| C-H | COC(=O)c1nc(S)[c]c(Br)n1 + hydrogen atom ([H]) | 116.0 |
| C-H | [CH2]OC(=O)c1nc(S)cc(Br)n1 + hydrogen atom ([H]) | 99.3 |
| C-O | methoxy radical (C[O]) + O=[C]c1nc(S)cc(Br)n1 | 99.2 |
| C-C | CO[C]=O + Sc1cc(Br)n[c]n1 | 98.0 |
| S-H | COC(=O)c1nc([S])cc(Br)n1 + hydrogen atom ([H]) | 90.3 |
| C-O | methyl radical ([CH3]) + [O]C(=O)c1nc(S)cc(Br)n1 | 87.3 |
| C-S | COC(=O)c1n[c]cc(Br)n1 + sulfanyl radical ([SH]) | 86.0 |
| C-Br | COC(=O)c1n[c]cc(S)n1 + bromine atom ([Br]) | 76.9 |

**COc1cc(C#N)nc(C(F)(F)F)n1**

| bond | radicals formed | enthalpy of homolysis (kcal/mol) |
| --- | --- | --- |
| C-C | COc1c[c]nc(C(F)(F)F)n1 + [C]#N | 124.4 |
| C-H | COc1[c]c(C#N)nc(C(F)(F)F)n1 + hydrogen atom ([H]) | 117.9 |
| C-F | COc1cc(C#N)nc([C](F)F)n1 + fluorine atom ([F]) | 116.8 |
| C-O | methoxy radical (C[O]) + N#Cc1c[c]nc(C(F)(F)F)n1 | 109.0 |
| C-C | COc1cc(C#N)n[c]n1 + F[C](F)F | 102.8 |
| C-H | [CH2]Oc1cc(C#N)nc(C(F)(F)F)n1 + hydrogen atom ([H]) | 100.0 |
| C-O | methyl radical ([CH3]) + N#Cc1cc([O])nc(C(F)(F)F)n1 | 85.5 |

**COc1cc(C(=O)O)nc(N)n1**

| bond | radicals formed | enthalpy of homolysis (kcal/mol) |
| --- | --- | --- |
| C-H | COc1[c]c(C(=O)O)nc(N)n1 + hydrogen atom ([H]) | 119.7 |
| C-O | COc1cc([C]=O)nc(N)n1 + hydroxyl radical ([OH]) | 112.9 |
| O-H | COc1cc(C([O])=O)nc(N)n1 + hydrogen atom ([H]) | 112.6 |
| C-N | COc1cc(C(=O)O)n[c]n1 + amino radical ([NH2]) | 112.4 |
| C-O | methoxy radical (C[O]) + Nc1n[c]cc(C(=O)O)n1 | 107.2 |
| N-H | COc1cc(C(=O)O)nc([NH])n1 + hydrogen atom ([H]) | 104.4 |
| C-C | COc1c[c]nc(N)n1 + O=[C]O | 102.0 |
| C-H | [CH2]Oc1cc(C(=O)O)nc(N)n1 + hydrogen atom ([H]) | 99.3 |
| C-O | methyl radical ([CH3]) + Nc1nc([O])cc(C(=O)O)n1 | 81.1 |

**COc1cc(C(C)(C)C)nc(SC)n1**

| bond | radicals formed | enthalpy of homolysis (kcal/mol) |
| --- | --- | --- |
| C-H | COc1[c]c(C(C)(C)C)nc(SC)n1 + hydrogen atom ([H]) | 115.4 |
| C-O | methoxy radical (C[O]) + CSc1n[c]cc(C(C)(C)C)n1 | 106.4 |
| C-H | [CH2]C(C)(C)c1cc(OC)nc(SC)n1 + hydrogen atom ([H]) | 102.6 |
| C-H | [CH2]Oc1cc(C(C)(C)C)nc(SC)n1 + hydrogen atom ([H]) | 99.0 |
| C-C | COc1c[c]nc(SC)n1 + tert-butyl radical (C[C](C)C) | 98.2 |
| C-H | [CH2]Sc1nc(OC)cc(C(C)(C)C)n1 + hydrogen atom ([H]) | 95.0 |
| C-S | COc1cc(C(C)(C)C)n[c]n1 + C[S] | 86.5 |
| C-O | methyl radical ([CH3]) + CSc1nc([O])cc(C(C)(C)C)n1 | 78.0 |
| C-S | COc1cc(C(C)(C)C)nc([S])n1 + methyl radical ([CH3]) | 77.2 |
| C-C | COc1cc([C](C)C)nc(SC)n1 + methyl radical ([CH3]) | 76.8 |

**COc1cc(C(C)C)nc(OC(C)=O)n1**

| bond | radicals formed | enthalpy of homolysis (kcal/mol) |
| --- | --- | --- |
| C-H | COc1[c]c(C(C)C)nc(OC(C)=O)n1 + hydrogen atom ([H]) | 116.7 |
| C-O | methoxy radical (C[O]) + CC(=O)Oc1n[c]cc(C(C)C)n1 | 107.1 |
| C-H | [CH2]C(C)c1cc(OC)nc(OC(C)=O)n1 + hydrogen atom ([H]) | 102.5 |
| C-C | COc1c[c]nc(OC(C)=O)n1 + isopropyl radical (C[CH]C) | 100.9 |
| C-O | COc1cc(C(C)C)n[c]n1 + CC([O])=O | 100.9 |
| C-H | [CH2]Oc1cc(C(C)C)nc(OC(C)=O)n1 + hydrogen atom ([H]) | 99.3 |
| C-H | [CH2]C(=O)Oc1nc(OC)cc(C(C)C)n1 + hydrogen atom ([H]) | 98.8 |
| C-C | COc1cc(C(C)C)nc(O[C]=O)n1 + methyl radical ([CH3]) | 92.5 |
| C-H | COc1cc([C](C)C)nc(OC(C)=O)n1 + hydrogen atom ([H]) | 86.9 |
| C-O | COc1cc(C(C)C)nc([O])n1 + acetyl radical (C[C]=O) | 84.8 |
| C-O | methyl radical ([CH3]) + CC(=O)Oc1nc([O])cc(C(C)C)n1 | 80.6 |
| C-C | C[CH]c1cc(OC)nc(OC(C)=O)n1 + methyl radical ([CH3]) | 78.3 |